**Deprotonation enthalpies of CNC1(C(=O)OCF)CCCCCO1, computed (isolated molecules, 298.15 K, ±0.6 kcal/mol)**

ion formed: atom, deprotonation enthalpy (kcal/mol)
C[N-]C1(C(=O)OCF)CCCCCO1: N, 371.2